Effects of one substituent, calculated (isolated molecules, 298.15 K, machine-learned potential, ±0.5 kcal/mol):

**Bond dissociation enthalpy**

substituent: molecule; product; bond dissociation enthalpy (kcal/mol)
chloro: COC(=O)c1cc(Cl)[nH]n1; COC(=O)c1[c]c(Cl)[nH]n1 + [H]; 123.2
methoxymethyl: COCc1cc(C(=O)OC)n[nH]1; COCc1[c]c(C(=O)OC)n[nH]1 + [H]; 122.0
isopropyl: COC(=O)c1cc(C(C)C)[nH]n1; COC(=O)c1[c]c(C(C)C)[nH]n1 + [H]; 121.7
tert-butyl: COC(=O)c1cc(C(C)(C)C)[nH]n1; COC(=O)c1[c]c(C(C)(C)C)[nH]n1 + [H]; 121.5
amino: COC(=O)c1cc(N)[nH]n1; COC(=O)c1[c]c(N)[nH]n1 + [H]; 122.1

**Proton affinity**

substituent: molecule; product; proton affinity (kcal/mol)
carboxymethyl: NC(CC(=O)O)CC(=O)O; [NH3+]C(CC(=O)O)CC(=O)O; 227.5
methoxymethyl: COCC(N)CC(=O)O; COCC([NH3+])CC(=O)O; 228.2
2-oxopropyl: CC(=O)CC(N)CC(=O)O; CC(=O)CC([NH3+])CC(=O)O; 229.5
H: NCCC(=O)O; [NH3+]CCC(=O)O; 222.0
trifluoromethyl: NC(CC(=O)O)C(F)(F)F; [NH3+]C(CC(=O)O)C(F)(F)F; 212.0